Torsional profiles, calculated (isolated molecules, the rest relaxed at each angle, atoms numbered as in the SMILES, hydrogens last, ±0.004 eV)

CC(=C=O)CF

| C1-C2-C5-F6 angle (degrees) | relative energy (eV) |
| --- | --- |
| 0 | 0.243 |
| 30 | 0.124 |
| 60 | 0.004 |
| 90 | 0.030 |
| 120 | 0.124 |
| 150 | 0.147 |
| 180 | 0.129 |
| 210 | 0.147 |
| 240 | 0.124 |
| 270 | 0.030 |
| 300 | 0.004 |
| 330 | 0.124 |

FCn1cccc1

| F1-C2-N3-C4 angle (degrees) | relative energy (eV) |
| --- | --- |
| 0 | 0.218 |
| 30 | 0.158 |
| 60 | 0.044 |
| 90 | 0.000 |
| 120 | 0.047 |
| 150 | 0.124 |
| 180 | 0.218 |
| 210 | 0.124 |
| 240 | 0.047 |
| 270 | 0.000 |
| 300 | 0.044 |
| 330 | 0.158 |

N#CCC(=O)F

| C2-C3-C4-O5 angle (degrees) | relative energy (eV) |
| --- | --- |
| 0 | 0.000 |
| 30 | 0.032 |
| 60 | 0.076 |
| 90 | 0.059 |
| 120 | 0.028 |
| 150 | 0.031 |
| 180 | 0.046 |
| 210 | 0.031 |
| 240 | 0.028 |
| 270 | 0.059 |
| 300 | 0.076 |
| 330 | 0.032 |

CN(C)/C=C/[C@@H]1CO1

| C4-C5-C6-C7 angle (degrees) | relative energy (eV) |
| --- | --- |
| 0 | 0.112 |
| 30 | 0.085 |
| 60 | 0.030 |
| 90 | 0.056 |
| 120 | 0.140 |
| 150 | 0.120 |
| 180 | 0.022 |
| 210 | 0.004 |
| 240 | 0.083 |
| 270 | 0.149 |
| 300 | 0.099 |
| 330 | 0.075 |